# Heats of reaction (calculated, gas phase, 298.15 K, ±4 kJ/mol)

reaction	type	heat of reaction (kJ/mol)
C=COC(=O)Cc1ccc(C(F)(F)F)cc1 + O (water) = C=CO (vinyl alcohol) + O=C(O)Cc1ccc(C(F)(F)F)cc1	hydrolysis of the C(=O)-O bond	1
C=COC(=O)Cc1ccc(OC)cc1 + Cl (hydrogen chloride) = COc1ccc(CC(=O)OC(C)Cl)cc1	addition of hydrogen chloride to the C=C bond	-69
C=COC(=O)Cc1ccc([N+](=O)[O-])cc1 + ClCl (chlorine) = C=COC(=O)C(Cl)c1ccc([N+](=O)[O-])cc1 + Cl (hydrogen chloride)	chlorination of a saturated carbon	-102